Calculated bond dissociation enthalpy by substituent (isolated molecules, 298.15 K, machine-learned potential, ±0.02 eV)

substituent,molecule,product,bond dissociation enthalpy (eV)
carboxymethyl,COC(O)(CS)CC(=O)O,CO[C](O)CC(=O)O + [CH2]S,3.591
trifluoromethyl,COC(O)(CS)C(F)(F)F,CO[C](O)C(F)(F)F + [CH2]S,3.621
acetamido,COC(O)(CS)NC(C)=O,CO[C](O)NC(C)=O + [CH2]S,3.631
hydroxymethyl,COC(O)(CO)CS,CO[C](O)CO + [CH2]S,3.665
trifluoromethoxy,COC(O)(CS)OC(F)(F)F,CO[C](O)OC(F)(F)F + [CH2]S,3.691
H,COC(O)CS,CO[CH]O + [CH2]S,3.699

substituent,molecule,product,bond dissociation enthalpy (eV)
H,CCCP(=O)(OC)OC,[CH2]C + [CH2]P(=O)(OC)OC,3.877
isopropyl,COP(=O)(CCCC(C)C)OC,[CH2]P(=O)(OC)OC + [CH2]CC(C)C,3.891
methylthio,COP(=O)(CCCSC)OC,[CH2]P(=O)(OC)OC + [CH2]CSC,3.893
methylsulfonyl,COP(=O)(CCCS(C)(=O)=O)OC,[CH2]P(=O)(OC)OC + [CH2]CS(C)(=O)=O,3.898
cyclopropyl,COP(=O)(CCCC1CC1)OC,[CH2]P(=O)(OC)OC + [CH2]CC1CC1,3.900
vinyl,C=CCCCP(=O)(OC)OC,[CH2]CC=C + [CH2]P(=O)(OC)OC,3.917
formyl,COP(=O)(CCCC=O)OC,[CH2]P(=O)(OC)OC + [CH2]CC=O,3.950
methoxy,COCCCP(=O)(OC)OC,[CH2]COC + [CH2]P(=O)(OC)OC,3.968